**Conformers (computed, gas phase, atoms numbered as in the SMILES, hydrogens last, ±0.004 eV)**

C=CCc1ccc([Si](C)(C)C)[nH]1

| conformer | shape | energy above the lowest (eV) |
| --- | --- | --- |
| 1 | C1-C2-C3-C4 -115°; C2-C3-C4-C5 -133°; C6-C7-Si8-C9 153° | 0.000 |
| 2 | C1-C2-C3-C4 6°; C2-C3-C4-C5 -105°; C6-C7-Si8-C9 35° | 0.023 |
| 3 | C1-C2-C3-C4 -118°; C2-C3-C4-C5 28°; C6-C7-Si8-C9 170° | 0.059 |
| 4 | C1-C2-C3-C4 -119°; C2-C3-C4-C5 15°; C6-C7-Si8-C9 174° | 0.064 |
| 5 | C1-C2-C3-C4 -124°; C2-C3-C4-C5 85°; C6-C7-Si8-C9 1° | 0.074 |

C=Cc1ccc(-c2ccc(C#N)cc2)[nH]1

| conformer | shape | energy above the lowest (eV) |
| --- | --- | --- |
| 1 | C1-C2-C3-C4 179°; C5-C6-C7-C8 -23° | 0.000 |
| 2 | C1-C2-C3-C4 0°; C5-C6-C7-C8 0° | 0.052 |

C=Cc1ccc(-c2ccc(C(F)(F)F)cc2)[nH]1

| conformer | shape | energy above the lowest (eV) |
| --- | --- | --- |
| 1 | C1-C2-C3-C4 179°; C5-C6-C7-C8 156°; C9-C10-C11-F12 26° | 0.000 |
| 2 | C1-C2-C3-C4 0°; C5-C6-C7-C8 -157°; C9-C10-C11-F12 -24° | 0.048 |